Calculated geometry and vibrations (gas phase, Å, at the energy minimum):

O=C(O)[C@H]1CC[C@H](C(F)F)C1, C7H10F2O2

Frequencies (harmonic, cm-1): 27, 46, 82, 112, 158, 231, 246, 310, 352, 458, 514, 551, 604, 618, 676, 739, 749, 802, 837, 888, 930, 968, 988, 1012, 1031, 1092, 1109, 1134, 1169, 1176, 1183, 1213, 1271, 1284, 1300, 1308, 1324, 1346, 1352, 1389, 1421, 1423, 1435, 1490, 1502, 1519, 1810, 3053, 3063, 3064, 3070, 3095, 3096, 3120, 3128, 3132, 3773
Zero-point energy: 447 kJ/mol
Entropy at 298.15 K (vibrations below 60 cm^-1 counted as 60): 425.5 J/(mol K)
Rotational constants (GHz): 2.509, 0.566, 0.542

21
O=C(O)[C@H]1CC[C@H](C(F)F)C1 C7H10F2O2
H -1.31 0.11 -1.51
H -0.82 -1.49 -0.94
F -2.35 -0.29 2.50
H 1.31 -0.78 -1.70
H -3.10 -0.28 0.66
O 2.27 1.50 -2.00
C -2.21 -0.62 1.19
H 2.30 -0.84 0.43
H 2.31 2.41 -2.30
C 1.47 -0.15 0.40
C 0.82 -0.09 -1.02
H 0.46 -0.14 2.35
C -0.93 -0.06 0.65
H 1.85 0.83 0.68
O 0.16 2.15 -1.65
C 1.00 1.30 -1.59
H -1.00 1.03 0.74
H 0.28 -1.64 1.44
F -2.20 -1.98 1.13
C -0.66 -0.42 -0.81
C 0.33 -0.56 1.35

O=C(O)[C@@H]1CC[C@H](/C=C\n2cncn2)CC1, C11H15N3O2

Frequencies (harmonic, cm-1): 24, 35, 42, 56, 89, 144, 169, 206, 239, 280, 303, 331, 404, 410, 436, 497, 536, 556, 580, 611, 659, 664, 686, 734, 747, 774, 801, 836, 862, 862, 905, 929, 936, 952, 964, 967, 981, 1024, 1059, 1091, 1093, 1112, 1127, 1148, 1168, 1198, 1207, 1218, 1224, 1260, 1302, 1307, 1309, 1329, 1332, 1341, 1352, 1369, 1378, 1379, 1390, 1399, 1422, 1424, 1476, 1483, 1489, 1499, 1506, 1553, 1724, 1806, 3009, 3032, 3035, 3039, 3048, 3067, 3085, 3094, 3101, 3109, 3151, 3208, 3264, 3273, 3771
Zero-point energy: 682 kJ/mol
Entropy at 298.15 K (vibrations below 60 cm^-1 counted as 60): 499.5 J/(mol K)
Rotational constants (GHz): 1.447, 0.236, 0.225

31
O=C(O)[C@@H]1CC[C@H](/C=C\n2cncn2)CC1 C11H15N3O2
H 1.24 -3.05 1.33
H 0.96 0.21 -0.57
H 0.39 -0.92 2.21
C 0.42 1.50 1.02
C -1.12 -1.56 -0.71
H -1.70 -0.19 0.85
H -0.52 -3.59 -0.37
C -0.54 -2.65 0.19
H -3.20 -3.35 1.81
C -1.07 -0.19 -0.04
C -1.44 -2.93 1.38
H 1.53 5.01 -0.75
N 0.58 2.15 -1.90
C 0.37 0.17 0.35
N 1.34 4.13 -2.69
H 1.52 -2.32 -0.25
O -2.72 -3.15 1.00
H 0.26 1.51 2.10
N 0.82 3.01 -0.88
C 0.91 2.87 -2.96
H 1.99 -0.67 1.51
C 0.62 2.71 0.49
H 0.64 3.60 1.10
C 0.87 -2.30 0.64
H -0.52 -1.52 -1.63
C 0.95 -0.91 1.27
O -1.09 -2.98 2.53
H 0.83 2.47 -3.95
H -1.45 0.57 -0.72
C 1.27 4.18 -1.38
H -2.14 -1.80 -1.00

O=C(O)[C@@H]1CC[C@@H](/C=C\n2cncn2)CC1, C11H15N3O2

Frequencies (harmonic, cm-1): 24, 32, 35, 62, 94, 136, 174, 209, 220, 237, 262, 334, 342, 413, 452, 486, 514, 544, 598, 613, 658, 661, 685, 743, 753, 772, 804, 827, 862, 905, 907, 917, 935, 962, 967, 988, 996, 1024, 1056, 1078, 1095, 1120, 1129, 1150, 1168, 1183, 1224, 1226, 1250, 1268, 1286, 1306, 1311, 1321, 1331, 1339, 1353, 1370, 1376, 1378, 1382, 1400, 1424, 1431, 1477, 1484, 1492, 1497, 1507, 1554, 1725, 1812, 3008, 3014, 3028, 3039, 3047, 3068, 3080, 3093, 3094, 3097, 3151, 3207, 3265, 3273, 3770
Zero-point energy: 681 kJ/mol
Entropy at 298.15 K (vibrations below 60 cm^-1 counted as 60): 503.6 J/(mol K)
Rotational constants (GHz): 1.277, 0.225, 0.209

31
O=C(O)[C@@H]1CC[C@@H](/C=C\n2cncn2)CC1 C11H15N3O2
H -0.09 2.78 2.10
N -1.03 -3.12 -0.35
C 0.67 3.82 -0.32
H 1.65 1.69 -1.67
C 0.33 -1.74 1.16
C 0.10 0.65 1.78
H -1.60 -5.15 -0.03
H 1.01 -1.82 2.00
H -2.58 -2.38 -2.96
C 0.91 2.44 0.22
C -0.13 2.07 1.27
C -0.16 -2.91 0.73
H -0.67 0.39 2.52
O 1.77 4.31 -0.93
H -1.12 2.15 0.83
O -0.36 4.44 -0.26
N -2.41 -4.13 -1.73
H 1.06 0.59 2.29
H 1.06 -0.70 -1.25
H 2.12 -0.07 0.01
H 1.53 5.18 -1.28
C -2.15 -2.85 -2.09
C -1.69 -4.27 -0.64
H -0.91 -0.34 0.16
C 1.11 0.01 -0.42
H 1.91 2.42 0.66
C 0.89 1.43 -0.94
H 0.11 -3.84 1.22
C 0.07 -0.37 0.64
H -0.08 1.48 -1.44
N -1.32 -2.19 -1.30

O=C(O)[C@H]1CC[C@H](/C=N\[C@@H]2CC[C@@H]3OCCC[C@H]3C2)C1, C16H25NO3

Frequencies (harmonic, cm-1): 2, 20, 39, 47, 49, 74, 100, 147, 169, 178, 227, 247, 272, 295, 321, 342, 359, 364, 384, 412, 436, 448, 470, 510, 519, 572, 585, 612, 615, 647, 698, 706, 753, 796, 805, 837, 855, 860, 867, 891, 906, 914, 924, 939, 942, 954, 970, 1003, 1009, 1013, 1016, 1045, 1056, 1076, 1101, 1106, 1107, 1112, 1129, 1143, 1152, 1165, 1166, 1180, 1202, 1211, 1217, 1229, 1252, 1260, 1273, 1279, 1298, 1305, 1308, 1310, 1315, 1337, 1340, 1342, 1347, 1352, 1366, 1375, 1378, 1384, 1387, 1401, 1408, 1418, 1420, 1423, 1425, 1478, 1483, 1484, 1490, 1494, 1497, 1501, 1508, 1514, 1708, 1809, 2916, 2970, 3005, 3009, 3018, 3030, 3035, 3036, 3042, 3044, 3050, 3052, 3062, 3066, 3072, 3074, 3086, 3089, 3096, 3101, 3103, 3106, 3122, 3125, 3768
Zero-point energy: 1048 kJ/mol
Entropy at 298.15 K (vibrations below 60 cm^-1 counted as 60): 579.8 J/(mol K)
Rotational constants (GHz): 0.968, 0.124, 0.121

45
O=C(O)[C@H]1CC[C@H](/C=N\[C@@H]2CC[C@@H]3OCCC[C@H]3C2)C1 C16H25NO3
C 1.00 -3.49 0.10
H 0.47 1.63 1.58
C -0.68 -1.70 -0.44
C 0.80 1.47 -1.17
H -1.45 -2.64 2.23
H -0.66 0.29 1.73
H -1.13 1.77 -2.02
H -0.16 3.65 0.15
H 1.61 2.06 -0.73
H -0.87 5.55 -1.03
C 0.08 3.46 -2.57
H 0.44 3.00 -3.49
C -1.43 2.00 0.65
H -2.24 1.43 0.17
H -2.52 5.55 -1.69
C -0.30 1.06 1.05
H 1.25 -0.15 0.17
C 2.55 -3.98 2.02
H 3.76 -4.59 3.30
C 0.36 0.40 -0.17
H 0.49 -4.06 -0.67
H 1.21 0.98 -2.06
O -2.03 3.88 -0.66
H -0.39 -5.16 2.50
H -1.40 -2.32 -0.98
N -0.59 -0.49 -0.83
O 2.99 -4.95 2.84
H 0.41 -3.78 3.21
H -1.57 -3.80 0.91
C 0.06 -2.42 0.65
H 1.40 -5.44 1.02
C -0.94 3.04 -0.33
H -1.85 2.49 1.53
C -1.08 4.40 -2.84
H -1.88 3.87 -3.36
C 1.29 -4.40 1.30
H 0.92 4.02 -2.15
C -1.63 4.93 -1.53
H 0.63 -1.73 1.27
H -0.77 5.24 -3.47
C 0.08 -4.21 2.27
C -0.87 -3.25 1.54
H 1.91 -3.07 -0.33
C -0.34 2.38 -1.57
O 3.09 -2.92 1.92

O=C(O)[C@H]1CC[C@H](/C=N\O)C1, C7H11NO3

Frequencies (harmonic, cm-1): 16, 35, 51, 143, 151, 238, 260, 279, 344, 418, 448, 509, 572, 602, 629, 640, 727, 748, 810, 852, 881, 901, 930, 943, 971, 1009, 1027, 1093, 1111, 1132, 1164, 1179, 1208, 1259, 1290, 1297, 1306, 1315, 1337, 1342, 1352, 1366, 1406, 1422, 1490, 1497, 1510, 1706, 1814, 3036, 3048, 3052, 3069, 3087, 3120, 3124, 3127, 3161, 3770, 3849
Zero-point energy: 480 kJ/mol
Entropy at 298.15 K (vibrations below 60 cm^-1 counted as 60): 430.8 J/(mol K)
Rotational constants (GHz): 2.644, 0.536, 0.513

22
O=C(O)[C@H]1CC[C@H](/C=N\O)C1 C7H11NO3
O 0.21 0.34 3.48
H -0.72 0.12 -2.31
H -1.54 -1.73 -1.10
H 0.00 -1.99 -0.30
N -0.20 1.61 3.05
H -2.06 0.13 0.43
C -1.14 -0.43 0.63
C -0.72 -1.23 -0.60
C -0.03 -0.18 -1.52
H 1.34 1.34 -0.74
H 0.25 0.46 4.43
H 1.63 -2.03 -3.49
C 0.03 0.55 0.82
H -1.31 -1.05 1.51
C 1.17 -0.79 -2.17
H 0.88 -0.02 1.20
C 0.31 1.02 -0.61
H -0.60 2.62 1.39
C -0.27 1.66 1.77
O 2.32 -0.62 -1.85
H -0.34 1.86 -0.85
O 0.81 -1.63 -3.16

O=C(O)[C@H]1CC[C@@H](/C=N/O)C1, C7H11NO3

Frequencies (harmonic, cm-1): 30, 44, 86, 148, 188, 224, 263, 307, 339, 391, 428, 454, 503, 577, 598, 638, 733, 767, 808, 864, 882, 926, 951, 960, 982, 998, 1038, 1050, 1110, 1133, 1166, 1181, 1209, 1243, 1266, 1276, 1307, 1314, 1322, 1332, 1348, 1370, 1430, 1446, 1488, 1498, 1510, 1703, 1805, 3050, 3056, 3070, 3081, 3098, 3113, 3117, 3120, 3125, 3771, 3850
Zero-point energy: 479 kJ/mol
Entropy at 298.15 K (vibrations below 60 cm^-1 counted as 60): 427.8 J/(mol K)
Rotational constants (GHz): 2.199, 0.609, 0.540

22
O=C(O)[C@H]1CC[C@@H](/C=N/O)C1 C7H11NO3
C 0.44 -1.82 -0.31
O 0.36 3.99 -1.10
C -0.21 -1.31 0.99
C 0.54 -0.55 -1.16
C 0.47 0.04 1.23
H 1.25 -0.64 -1.98
H -3.26 -2.15 0.65
N 1.12 2.85 -0.80
O -2.34 -2.33 0.85
H 1.44 -2.19 -0.07
H -0.44 -0.32 -1.58
H -0.07 -2.02 1.81
H 1.33 -0.10 1.89
H -0.20 0.74 1.72
C 0.94 0.55 -0.15
C -1.69 -1.15 0.76
C 0.35 1.87 -0.50
H -0.73 1.98 -0.50
H 1.04 4.64 -1.30
H -0.11 -2.62 -0.78
O -2.25 -0.12 0.49
H 2.03 0.67 -0.16